Calculated conformers (gas phase, atoms numbered as in the SMILES, hydrogens last, from a machine-learned potential, ±0.1 kcal/mol):

**CS(=O)(=O)c1nc(Cl)no1**

conformer	shape	energy above the lowest (kcal/mol)
1	C1-S2-C5-N6 0°	0.00
2	C1-S2-C5-N6 179°	1.58

**CS(=O)(=O)c1nc(F)nc2c(S)c(NN)sc12**

conformer	shape	energy above the lowest (kcal/mol)
1	C1-S2-C5-N6 45°; C10-C11-S12-H21 -62°; C11-C13-N14-N15 -167°; C13-N14-N15-H23 -139°	0.00
2	C1-S2-C5-N6 47°; C10-C11-S12-H21 65°; C11-C13-N14-N15 167°; C13-N14-N15-H23 -44°	0.27
3	C1-S2-C5-N6 -45°; C10-C11-S12-H21 90°; C11-C13-N14-N15 -168°; C13-N14-N15-H23 46°	0.37
4	C1-S2-C5-N6 46°; C10-C11-S12-H21 0°; C11-C13-N14-N15 32°; C13-N14-N15-H23 34°	2.24

**CS(=O)(=O)c1nc(F)no1**

conformer	shape	energy above the lowest (kcal/mol)
1	C1-S2-C5-N6 0°	0.00
2	C1-S2-C5-N6 -180°	1.38

**CS(=O)(=O)c1nc(N)c2c(n1)C[C@H](C#N)[C@@H]2NN**

conformer	shape	energy above the lowest (kcal/mol)
1	C1-S2-C5-N6 -177°; N6-C7-N8-H22 166°; C13-C16-N17-N18 63°; C16-N17-N18-H29 -94°	0.00
2	C1-S2-C5-N6 -171°; N6-C7-N8-H22 156°; C13-C16-N17-N18 -53°; C16-N17-N18-H29 99°	0.32
3	C1-S2-C5-N6 -173°; N6-C7-N8-H22 165°; C13-C16-N17-N18 64°; C16-N17-N18-H29 77°	2.35
4	C1-S2-C5-N6 -176°; N6-C7-N8-H22 159°; C13-C16-N17-N18 -56°; C16-N17-N18-H29 46°	2.59

**CS(=O)(=O)c1nc(NC=O)nc(C(=O)O)n1**

conformer	shape	energy above the lowest (kcal/mol)
1	C1-S2-C5-N6 -176°; N6-C7-N8-C9 1°; C7-N8-C9-O10 180°; N11-C12-C13-O14 180°; C12-C13-O15-H22 0°; hydrogen bond O15-H···N11 2.03 Å	0.00
2	C1-S2-C5-N6 0°; N6-C7-N8-C9 0°; C7-N8-C9-O10 -180°; N11-C12-C13-O14 0°; C12-C13-O15-H22 0°; hydrogen bond O15-H···N16 2.02 Å	0.20
3	C1-S2-C5-N6 180°; N6-C7-N8-C9 0°; C7-N8-C9-O10 180°; N11-C12-C13-O14 180°; C12-C13-O15-H22 -180°	0.61
4	C1-S2-C5-N6 -180°; N6-C7-N8-C9 -180°; C7-N8-C9-O10 -180°; N11-C12-C13-O14 -179°; C12-C13-O15-H22 0°; hydrogen bond O15-H···N11 2.03 Å	0.73
5	C1-S2-C5-N6 180°; N6-C7-N8-C9 -180°; C7-N8-C9-O10 -180°; N11-C12-C13-O14 179°; C12-C13-O15-H22 180°	0.73

**CS(=O)(=O)c1nc(OC#N)c[nH]1**

conformer	shape	energy above the lowest (kcal/mol)
1	C1-S2-C5-N6 -57°; N6-C7-O8-C9 179°	0.00
2	C1-S2-C5-N6 55°; N6-C7-O8-C9 -16°	0.52
3	C1-S2-C5-N6 0°; N6-C7-O8-C9 180°	1.86